Vibrations, computed (gas phase, harmonic)

C#CCc1cccc(CC2CCC2)c1, C14H16

Frequencies (harmonic, cm-1): 12, 25, 49, 80, 113, 158, 196, 218, 259, 308, 314, 372, 409, 427, 444, 524, 593, 612, 638, 642, 656, 713, 747, 769, 785, 811, 882, 896, 912, 920, 935, 942, 966, 968, 976, 988, 992, 1018, 1058, 1099, 1122, 1134, 1177, 1187, 1198, 1214, 1241, 1251, 1258, 1260, 1267, 1274, 1294, 1306, 1340, 1346, 1357, 1388, 1470, 1481, 1482, 1489, 1493, 1517, 1525, 1637, 1657, 2178, 3026, 3037, 3040, 3049, 3054, 3067, 3075, 3075, 3112, 3117, 3131, 3167, 3173, 3180, 3197, 3464
Zero-point energy: 675 kJ/mol
Entropy at 298.15 K (vibrations below 60 cm^-1 counted as 60): 481.2 J/(mol K)
Rotational constants (GHz): 0.936, 0.448, 0.327

C#CCc1cccc(CN(C)C)c1, C12H15N

Frequencies (harmonic, cm-1): 11, 28, 74, 96, 136, 189, 236, 248, 264, 270, 313, 336, 372, 384, 428, 436, 464, 525, 628, 636, 643, 657, 708, 770, 799, 867, 892, 907, 926, 969, 984, 1002, 1013, 1021, 1068, 1070, 1112, 1123, 1174, 1177, 1189, 1215, 1244, 1260, 1289, 1309, 1316, 1347, 1352, 1398, 1442, 1466, 1473, 1481, 1492, 1493, 1505, 1507, 1518, 1527, 1640, 1659, 2179, 2918, 2933, 2939, 3036, 3050, 3071, 3075, 3082, 3123, 3131, 3150, 3181, 3197, 3204, 3462
Zero-point energy: 627 kJ/mol
Entropy at 298.15 K (vibrations below 60 cm^-1 counted as 60): 473.3 J/(mol K)
Rotational constants (GHz): 2.277, 0.345, 0.325

C#CCc1cccc(C[Si](C)(C)C)c1, C13H18Si

Frequencies (harmonic, cm-1): 13, 26, 40, 64, 104, 150, 159, 161, 170, 174, 204, 214, 216, 220, 265, 285, 315, 380, 421, 446, 508, 575, 604, 631, 643, 653, 671, 677, 686, 704, 711, 713, 757, 767, 804, 817, 864, 872, 879, 896, 916, 945, 956, 974, 989, 1017, 1096, 1134, 1172, 1187, 1189, 1231, 1266, 1287, 1288, 1295, 1309, 1344, 1358, 1454, 1457, 1460, 1461, 1469, 1470, 1472, 1478, 1481, 1525, 1634, 1654, 2177, 3024, 3025, 3026, 3028, 3036, 3080, 3083, 3105, 3107, 3110, 3110, 3112, 3113, 3169, 3169, 3176, 3197, 3463
Zero-point energy: 698 kJ/mol
Entropy at 298.15 K (vibrations below 60 cm^-1 counted as 60): 546.0 J/(mol K)
Rotational constants (GHz): 0.858, 0.403, 0.308

C#CCc1cccc(Cc2ccc(N)cc2)c1, C16H15N

Frequencies (harmonic, cm-1): 6, 6, 23, 40, 113, 140, 174, 209, 234, 267, 288, 313, 339, 351, 398, 415, 422, 435, 491, 511, 526, 598, 631, 641, 649, 652, 656, 705, 724, 766, 779, 804, 830, 838, 862, 890, 900, 915, 947, 955, 966, 971, 996, 998, 1019, 1034, 1093, 1114, 1143, 1170, 1189, 1198, 1200, 1236, 1241, 1248, 1301, 1303, 1319, 1345, 1346, 1358, 1366, 1470, 1471, 1474, 1487, 1526, 1560, 1634, 1638, 1656, 1658, 1676, 2178, 3032, 3038, 3075, 3075, 3158, 3164, 3164, 3170, 3180, 3182, 3188, 3203, 3464, 3563, 3664
Zero-point energy: 690 kJ/mol
Entropy at 298.15 K (vibrations below 60 cm^-1 counted as 60): 519.0 J/(mol K)
Rotational constants (GHz): 0.831, 0.232, 0.198

C#CCc1cccc(Cc2ccc(OC)cc2)c1, C17H16O

Frequencies (harmonic, cm-1): 9, 12, 17, 42, 83, 117, 142, 180, 201, 227, 242, 267, 314, 331, 345, 357, 420, 425, 429, 454, 510, 520, 544, 615, 629, 642, 648, 658, 705, 718, 757, 770, 798, 823, 839, 854, 891, 901, 918, 940, 955, 966, 979, 996, 1000, 1019, 1031, 1084, 1113, 1126, 1170, 1183, 1189, 1195, 1200, 1214, 1230, 1242, 1253, 1284, 1301, 1319, 1337, 1345, 1356, 1369, 1452, 1471, 1474, 1480, 1488, 1506, 1518, 1527, 1554, 1630, 1638, 1656, 1666, 2178, 3020, 3032, 3036, 3073, 3074, 3087, 3152, 3157, 3170, 3172, 3174, 3189, 3204, 3204, 3218, 3462
Zero-point energy: 732 kJ/mol
Entropy at 298.15 K (vibrations below 60 cm^-1 counted as 60): 541.7 J/(mol K)
Rotational constants (GHz): 0.745, 0.190, 0.166